Conformers (computed, isolated molecules, atoms numbered as in the SMILES, hydrogens last, machine-learned potential, ±0.4 kJ/mol):

CC(=O)[C@@H]1O[C@@H]1[C@H]1CO1

conformer: shape | relative energy (kJ/mol)
1: C1-C2-C4-O5 -21°; O5-C6-C7-C8 -126° | 0.00
2: C1-C2-C4-O5 -169°; O5-C6-C7-C8 115° | 6.05

CC(=O)[C@@H]1O[C@H]1[C@@H]1CO1

1: C1-C2-C4-O5 16°; O5-C6-C7-C8 -110° | 0.00
2: C1-C2-C4-O5 10°; O5-C6-C7-C8 127° | 0.10
3: C1-C2-C4-O5 -157°; O5-C6-C7-C8 -115° | 6.47